Deprotonation enthalpies, calculated (isolated molecules, 298.15 K, ±0.02 eV)

**CC(C)(C)C(N)C(=O)OCF**

ion formed: atom | deprotonation enthalpy (eV)
- CC(C)(C)[C-](N)C(=O)OCF: C | 15.756
- CC(C)(C)C([NH-])C(=O)OCF: N | 16.442

**CC(C)(C)C(N)C(=O)OCS**

- CC(C)(C)C(N)C(=O)OC[S-]: S | 14.849
- CC(C)(C)[C-](N)C(=O)OCS: C | 15.986
- CC(C)(C)C([NH-])C(=O)OCS: N | 16.527